Relaxed molecules: computed positions (Å); atoms in the order of the SMILES, hydrogens last

C/C(=C\Cl)c1ccc(F)cc1

19
C/C(=C\Cl)c1ccc(F)cc1
C 0.609 2.152 1.139
C 0.283 0.697 1.278
C 0.229 0.057 2.450
Cl 0.568 0.793 3.975
C -0.004 -0.074 0.045
C 0.458 -1.385 -0.111
C 0.172 -2.119 -1.255
C -0.577 -1.522 -2.252
F -0.855 -2.223 -3.362
C -1.039 -0.224 -2.146
C -0.742 0.496 -0.996
H 0.872 2.592 2.095
H -0.241 2.703 0.736
H 1.439 2.286 0.445
H -0.047 -0.982 2.538
H 1.068 -1.829 0.664
H 0.532 -3.128 -1.386
H -1.619 0.205 -2.950
H -1.106 1.509 -0.907

C2=C3 E: C5 and Cl4 on opposite sides

CCc1ncccc1Br

17
CCc1ncccc1Br
C 0.884 2.315 -0.110
C 0.319 1.398 0.974
C -0.147 0.097 0.395
N -1.439 0.030 0.045
C -1.907 -1.090 -0.506
C -1.125 -2.212 -0.744
C 0.215 -2.162 -0.394
C 0.699 -0.995 0.176
Br 2.530 -0.916 0.644
H 0.128 2.511 -0.869
H 1.746 1.859 -0.596
H 1.199 3.266 0.316
H -0.542 1.867 1.446
H 1.075 1.217 1.737
H -2.957 -1.085 -0.766
H -1.552 -3.098 -1.190
H 0.874 -3.002 -0.556